# Computed reaction thermochemistry (gas phase, 298.15 K, ±0.7 kcal/mol)

reaction	reaction enthalpy (kcal/mol)
CNC(F)(c1cnon1)C(F)NC(N)Cl + hydrogen chloride, Cl = CNC(F)(c1cnon1)C(F)NCN + chlorine, ClCl	30.1
C#Cc1ncc(NC=O)cn1 + ethane, CC = C#Cc1ncc(NC(C)=O)cn1 + methane, C	-9.1
CC(=O)Nc1cc(N(C)C)c(Cl)c(CO)n1 + hydrogen chloride, Cl = CC(=O)Nc1cc(N(C)C)cc(CO)n1 + chlorine, ClCl	24.9
COC(=S)Cc1ccc(F)c(Cl)c1 + hydrogen chloride, Cl = COC(=S)Cc1ccc(F)cc1 + chlorine, ClCl	26.7
COS(=O)(=O)OC(Cl)C=O + hydrogen chloride, Cl = COS(=O)(=O)OCC=O + chlorine, ClCl	25.0
methanol, CO + O=C(O)c1ncc(Br)cn1 = COC(=O)c1ncc(Br)cn1 + water, O	-3.5
acetic acid, CC(=O)O + CC(C)(N)CC(N)=O = CC(=O)NC(C)(C)CC(N)=O + water, O	-5.0
OCC(Cl)N1CCNC1 + hydrogen chloride, Cl = OCCN1CCNC1 + chlorine, ClCl	35.3
acetylene, C#C + CC1CCN(C(F)(F)F)C1 = C#CC1CCN(C(F)(F)F)C1 + methane, C	-6.3
CS(=O)(=O)N1CCC(O)(Cl)C1 + hydrogen chloride, Cl = CS(=O)(=O)N1CCC(O)C1 + chlorine, ClCl	33.2
ethane, CC + CC1CNCN1 = CCC1CNCN1 + methane, C	-3.2